## Bond dissociation enthalpies (computed, isolated molecules, 298.15 K, some bonds left out, ±3 kJ/mol)

### COc1ncc(F)nn1

bond: radicals formed; bond dissociation enthalpy (kJ/mol)
C-O: methyl radical, [CH3] + [O]c1ncc(F)nn1; 335
C-H: [CH2]Oc1ncc(F)nn1 + hydrogen atom, [H]; 417
C-H: COc1n[c]c(F)nn1 + hydrogen atom, [H]; 443
C-O: methoxy radical, C[O] + Fc1cn[c]nn1; 456
C-F: COc1nc[c]nn1 + fluorine atom, [F]; 520

### COc1ncc(NS(=O)(=O)c2ccnnc2C(C)(C)C#N)nn1

N-S: COc1ncc([NH])nn1 + CC(C)(C#N)c1nnccc1[S](=O)=O; 269
C-C: COc1ncc(NS(=O)(=O)c2ccnnc2[C](C)C#N)nn1 + methyl radical, [CH3]; 308
C-O: methyl radical, [CH3] + CC(C)(C#N)c1nnccc1S(=O)(=O)Nc1cnc([O])nn1; 317
C-S: COc1ncc(N[S](=O)=O)nn1 + CC(C)(C#N)c1[c]ccnn1; 326
C-C: COc1ncc(NS(=O)(=O)c2[c]nncc2)nn1 + C[C](C)C#N; 366
N-H: COc1ncc([N]S(=O)(=O)c2ccnnc2C(C)(C)C#N)nn1 + hydrogen atom, [H]; 409
C-H: [CH2]Oc1ncc(NS(=O)(=O)c2ccnnc2C(C)(C)C#N)nn1 + hydrogen atom, [H]; 416
C-H: [CH2]C(C)(C#N)c1nnccc1S(=O)(=O)Nc1cnc(OC)nn1 + hydrogen atom, [H]; 434
C-H: COc1n[c]c(NS(=O)(=O)c2ccnnc2C(C)(C)C#N)nn1 + hydrogen atom, [H]; 440
C-N: COc1nc[c]nn1 + CC(C)(C#N)c1nnccc1S([NH])(=O)=O; 445
C-C: COc1ncc(NS(=O)(=O)c2ccnnc2[C](C)C)nn1 + [C]#N; 448
C-O: methoxy radical, C[O] + CC(C)(C#N)c1nnccc1S(=O)(=O)Nc1cn[c]nn1; 454
C-H: COc1ncc(NS(=O)(=O)c2c[c]nnc2C(C)(C)C#N)nn1 + hydrogen atom, [H]; 462
C-H: COc1ncc(NS(=O)(=O)c2[c]cnnc2C(C)(C)C#N)nn1 + hydrogen atom, [H]; 475

### COc1ncc(Oc2cc(N(C)C)cc(Cl)c2C)[nH]1

C-O: methyl radical, [CH3] + Cc1c(Cl)cc(N(C)C)cc1Oc1cnc([O])[nH]1; 214
C-O: COc1ncc([O])[nH]1 + Cc1[c]cc(N(C)C)cc1Cl; 247
C-N: C[N]c1cc(Cl)c(C)c(Oc2cnc(OC)[nH]2)c1 + methyl radical, [CH3]; 293
N-H: COC1=NC=C(Oc2cc(N(C)C)cc(Cl)c2C)[N]1 + hydrogen atom, [H]; 324
C-O: COc1nc[c][nH]1 + Cc1c([O])cc(N(C)C)cc1Cl; 349
C-H: [CH2]c1c(Cl)cc(N(C)C)cc1Oc1cnc(OC)[nH]1 + hydrogen atom, [H]; 369
C-H: [CH2]N(C)c1cc(Cl)c(C)c(Oc2cnc(OC)[nH]2)c1 + hydrogen atom, [H]; 383
C-N: COc1ncc(Oc2c[c]cc(Cl)c2C)[nH]1 + C[N]C; 400
C-H: [CH2]Oc1ncc(Oc2cc(N(C)C)cc(Cl)c2C)[nH]1 + hydrogen atom, [H]; 418
C-C: COc1ncc(Oc2[c]c(Cl)cc(N(C)C)c2)[nH]1 + methyl radical, [CH3]; 450
C-O: methoxy radical, C[O] + Cc1c(Cl)cc(N(C)C)cc1Oc1cn[c][nH]1; 456
C-H: COc1ncc(Oc2[c]c(N(C)C)cc(Cl)c2C)[nH]1 + hydrogen atom, [H]; 471
C-H: COc1ncc(Oc2cc(N(C)C)[c]c(Cl)c2C)[nH]1 + hydrogen atom, [H]; 475
C-H: COc1n[c]c(Oc2cc(N(C)C)cc(Cl)c2C)[nH]1 + hydrogen atom, [H]; 497

### COc1ncc(S)c2c(NN)cnc(N(C)C)c12

N-N: COc1ncc(S)c2c([NH])cnc(N(C)C)c12 + amino radical, [NH2]; 183
C-O: methyl radical, [CH3] + CN(C)c1ncc(NN)c2c(S)cnc([O])c12; 255
C-N: C[N]c1ncc(NN)c2c(S)cnc(OC)c12 + methyl radical, [CH3]; 288
N-H: COc1ncc(S)c2c([N]N)cnc(N(C)C)c12 + hydrogen atom, [H]; 300
S-H: COc1ncc([S])c2c(NN)cnc(N(C)C)c12 + hydrogen atom, [H]; 304
N-H: COc1ncc(S)c2c(N[NH])cnc(N(C)C)c12 + hydrogen atom, [H]; 332
C-N: COc1ncc(S)c2[c]cnc(N(C)C)c12 + [NH]N; 335
C-S: COc1nc[c]c2c(NN)cnc(N(C)C)c12 + sulfanyl radical, [SH]; 356
C-N: COc1ncc(S)c2c(NN)cn[c]c12 + C[N]C; 375
C-H: [CH2]N(C)c1ncc(NN)c2c(S)cnc(OC)c12 + hydrogen atom, [H]; 386
C-H: [CH2]Oc1ncc(S)c2c(NN)cnc(N(C)C)c12 + hydrogen atom, [H]; 412
C-O: methoxy radical, C[O] + CN(C)c1ncc(NN)c2c(S)cn[c]c12; 415
C-H: COc1ncc(S)c2c(NN)[c]nc(N(C)C)c12 + hydrogen atom, [H]; 444
C-H: COc1n[c]c(S)c2c(NN)cnc(N(C)C)c12 + hydrogen atom, [H]; 456